Calculated positions (Å), molecules relaxed and distorted. Atoms in the order of the SMILES, hydrogens last

CP(C)[C@@H]1CC[C@H](c2cccs2)CC1

0.25 eV higher:
atom,x (Å),y (Å),z (Å)
C1,-0.34,1.92,3.33
P2,-1.05,1.46,1.73
C3,-2.76,1.24,2.37
C4,-0.54,-0.33,1.67
C5,0.97,-0.49,1.44
C6,1.39,-0.08,0.03
C7,0.62,-0.88,-1.02
C8,1.06,-0.54,-2.42
C9,1.62,-1.37,-3.35
C10,1.91,-0.72,-4.58
C11,1.56,0.59,-4.57
S12,0.88,1.05,-3.06
C13,-0.88,-0.70,-0.82
C14,-1.30,-1.11,0.59
H15,-0.65,2.88,3.64
H16,-0.40,1.18,4.09
H17,0.83,2.06,3.17
H18,-3.12,2.21,2.72
H19,-3.42,0.91,1.57
H20,-2.80,0.53,3.20
H21,-0.79,-0.76,2.65
H22,1.54,0.08,2.18
H23,1.23,-1.54,1.60
H24,2.47,-0.24,-0.10
H25,1.20,0.98,-0.12
H26,0.86,-1.94,-0.88
H27,1.82,-2.42,-3.15
H28,2.35,-1.21,-5.43
H29,1.66,1.32,-5.35
H30,-1.14,0.35,-1.00
H31,-1.42,-1.29,-1.56
H32,-1.09,-2.17,0.72
H33,-2.38,-0.98,0.71

Relaxed:
atom,x (Å),y (Å),z (Å)
C1,-0.24,1.93,3.31
P2,-1.05,1.46,1.73
C3,-2.76,1.24,2.37
C4,-0.54,-0.33,1.67
C5,0.97,-0.49,1.44
C6,1.39,-0.08,0.03
C7,0.62,-0.88,-1.02
C8,1.06,-0.54,-2.42
C9,1.62,-1.37,-3.35
C10,1.91,-0.72,-4.58
C11,1.56,0.59,-4.57
S12,0.88,1.05,-3.06
C13,-0.88,-0.70,-0.82
C14,-1.30,-1.11,0.59
H15,-0.65,2.88,3.64
H16,-0.40,1.18,4.09
H17,0.83,2.06,3.17
H18,-3.12,2.21,2.72
H19,-3.42,0.91,1.57
H20,-2.80,0.53,3.20
H21,-0.79,-0.76,2.65
H22,1.54,0.08,2.18
H23,1.23,-1.54,1.60
H24,2.47,-0.24,-0.10
H25,1.20,0.98,-0.12
H26,0.86,-1.94,-0.88
H27,1.82,-2.42,-3.15
H28,2.35,-1.21,-5.43
H29,1.66,1.32,-5.35
H30,-1.14,0.35,-1.00
H31,-1.42,-1.29,-1.56
H32,-1.09,-2.17,0.72
H33,-2.38,-0.98,0.71

C=C[C@H](N/C=C/[C@@H]1CO1)OC(C)=O

3.12 eV higher:
atom,x (Å),y (Å),z (Å)
C1,2.41,-0.08,-1.56
C2,2.14,-0.74,-0.38
C3,1.38,0.09,0.89
N4,0.64,-0.84,1.59
C5,-0.70,-1.30,1.06
C6,-0.99,-1.09,-0.26
C7,-2.25,-1.65,-0.66
C8,-2.53,-1.94,-2.10
O9,-3.16,-0.77,-1.47
O10,0.97,1.33,0.33
C11,0.70,2.15,1.31
C12,-0.02,3.40,0.80
O13,0.98,2.01,2.52
H14,2.89,-0.91,-2.27
H15,2.08,0.92,-1.73
H16,2.43,-1.82,-0.01
H17,2.34,0.38,1.53
H18,0.46,-0.58,2.56
H19,-1.22,-1.73,1.83
H20,-0.51,-0.51,-0.87
H21,-2.76,-2.28,0.13
H22,-3.35,-2.68,-2.35
H23,-1.61,-1.81,-2.74
H24,-0.28,4.09,1.54
H25,-1.00,3.01,0.17
H26,0.68,3.87,0.01

Relaxed:
atom,x (Å),y (Å),z (Å)
C1,2.41,-0.16,-1.49
C2,2.14,-0.72,-0.32
C3,1.56,0.00,0.86
N4,0.63,-0.81,1.59
C5,-0.58,-1.23,1.04
C6,-1.00,-1.09,-0.22
C7,-2.28,-1.67,-0.66
C8,-2.55,-1.97,-2.06
O9,-3.13,-0.82,-1.45
O10,0.99,1.24,0.39
C11,0.65,2.12,1.35
C12,-0.01,3.32,0.78
O13,0.86,1.92,2.53
H14,2.88,-0.74,-2.28
H15,2.17,0.87,-1.70
H16,2.39,-1.76,-0.12
H17,2.35,0.25,1.57
H18,0.55,-0.52,2.55
H19,-1.21,-1.75,1.76
H20,-0.43,-0.55,-0.96
H21,-2.82,-2.24,0.09
H22,-3.25,-2.76,-2.32
H23,-1.78,-1.76,-2.80
H24,-0.22,4.04,1.56
H25,-0.94,3.02,0.30
H26,0.62,3.77,0.01